Computed isomers (gas phase, 298.15 K):

**C14H19NO (±0.3 kcal/mol)**

{"isomer": "C=CO[C@H](/C=C/c1ccncc1)C(C)(C)C", "enthalpy_above_the_lowest_of_these_kcal_per_mol": 0.0}
{"isomer": "C=CO[C@H](/C=C\\c1ccncc1)C(C)(C)C", "enthalpy_above_the_lowest_of_these_kcal_per_mol": 2.9}

**C2HClN4O2 (±0.4 kcal/mol)**

{"isomer": "O=C(O)n1nnnc1Cl", "enthalpy_above_the_lowest_of_these_kcal_per_mol": 0.0}
{"isomer": "O=[N+]([O-])c1nnc(Cl)[nH]1", "enthalpy_above_the_lowest_of_these_kcal_per_mol": 56.3}

**C10H19NO (±0.2 kcal/mol)**

{"isomer": "OCCN1CCC[C@H]2CCC[C@@H]21", "enthalpy_above_the_lowest_of_these_kcal_per_mol": 0.0}
{"isomer": "OCCN1CCC[C@H]2CCC[C@H]21", "enthalpy_above_the_lowest_of_these_kcal_per_mol": 2.8}

**C9H10O4 (±0.2 kcal/mol)**

{"isomer": "CC#C/C=C/C(=O)OCOC(C)=O", "enthalpy_above_the_lowest_of_these_kcal_per_mol": 0.0}
{"isomer": "CC#C/C=C\\C(=O)OCOC(C)=O", "enthalpy_above_the_lowest_of_these_kcal_per_mol": 1.4}

**C12H18N4O5S (±0.9 kcal/mol)**

{"isomer": "CN(CC=O)c1ccc(N(C)[C@H](C(N)=O)S(N)(=O)=O)c(O)c1", "enthalpy_above_the_lowest_of_these_kcal_per_mol": 0.0}
{"isomer": "COC(=O)[C@H]1CCN[C@@H]1C(=O)Oc1nnsc1CCOCN", "enthalpy_above_the_lowest_of_these_kcal_per_mol": 16.5}
{"isomer": "CC[C@H]1CC[C@@H](S(=O)(=O)Nc2cc(C(=O)OC)nnn2)OC1", "enthalpy_above_the_lowest_of_these_kcal_per_mol": 36.4}
{"isomer": "C[C@H](Oc1snc2c1[C@H](N)[C@@H](C(N)=O)[C@@H](CCO)C2)[N+](=O)[O-]", "enthalpy_above_the_lowest_of_these_kcal_per_mol": 37.7}
{"isomer": "COc1nc(/C=N/O)nc(S(N)(=O)=O)c1COC1CCCC1", "enthalpy_above_the_lowest_of_these_kcal_per_mol": 43.6}
{"isomer": "CC(=O)N[C@H]1C[C@]2(S(=O)(=O)c3nonc3CN)COCC[C@H]12", "enthalpy_above_the_lowest_of_these_kcal_per_mol": 64.8}

**C21H35NO2 (±0.3 kcal/mol)**

{"isomer": "CC[C@]1(CC2CCC2)CC[C@@H]1CCc1oc(CNC)cc1CCO", "enthalpy_above_the_lowest_of_these_kcal_per_mol": 0.0}
{"isomer": "CC[C@]1(CC2CCC2)CC[C@H]1CCc1oc(CNC)cc1CCO", "enthalpy_above_the_lowest_of_these_kcal_per_mol": 2.6}

**C18H21NO3 (±0.3 kcal/mol)**

{"isomer": "C[C@@H]1[C@H](OC(=O)c2cccc3ccccc23)CO[C@H]1N(C)C", "enthalpy_above_the_lowest_of_these_kcal_per_mol": 0.0}
{"isomer": "C[C@H]1[C@H](OC(=O)c2cccc3ccccc23)CO[C@@H]1N(C)C", "enthalpy_above_the_lowest_of_these_kcal_per_mol": 1.0}
{"isomer": "C[C@H]1[C@H](OC(=O)c2cccc3ccccc23)CO[C@H]1N(C)C", "enthalpy_above_the_lowest_of_these_kcal_per_mol": 2.2}
{"isomer": "C[C@H]1[C@@H](OC(=O)c2cccc3ccccc23)CO[C@H]1N(C)C", "enthalpy_above_the_lowest_of_these_kcal_per_mol": 2.5}

**C9H13ClS (±0.2 kcal/mol)**

{"isomer": "C=C[C@H](S/C=C\\CCl)C1CC1", "enthalpy_above_the_lowest_of_these_kcal_per_mol": 0.0}
{"isomer": "C=C[C@H](S/C=C/CCl)C1CC1", "enthalpy_above_the_lowest_of_these_kcal_per_mol": 0.8}